## Computed conformers of C#Cc1cc(OC)c([N+](=O)[O-])c(C(F)F)c1 (gas phase, atoms numbered as in the SMILES, hydrogens last, machine-learned potential, ±0.4 kJ/mol)

conformer: shape | relative energy (kJ/mol)
1: C4-C5-O6-C7 -1°; C5-C8-N9-O10 -59°; C8-C12-C13-F14 -56° | 0.0
2: C4-C5-O6-C7 0°; C5-C8-N9-O10 64°; C8-C12-C13-F14 136° | 3.0
3: C4-C5-O6-C7 0°; C5-C8-N9-O10 -105°; C8-C12-C13-F14 -81° | 10.1